Computed positions (Å), relaxed molecules. Atoms in the order of the SMILES, hydrogens last

Positions:
C1 1.336 0.238 1.395
O2 1.267 -0.040 -0.010
N3 -0.043 -0.039 -0.435
C4 -0.397 1.015 -1.229
O5 -1.473 1.117 -1.788
C6 -0.790 -1.236 -0.215
O7 -0.341 -2.131 0.433
O8 -1.989 -1.215 -0.769
H9 0.931 1.227 1.603
H10 0.807 -0.528 1.956
H11 2.395 0.211 1.628
H12 0.404 1.756 -1.300
H13 -2.107 -0.376 -1.271

SMILES: CON(C=O)C(=O)O


Positions:
C1 -2.411 3.425 -1.789
C2 -1.782 2.465 -1.423
C3 -1.039 1.282 -0.990
C4 -1.875 0.345 -0.117
C5 -2.287 0.891 1.216
C6 -1.866 2.037 1.749
S7 -1.018 -1.256 0.104
C8 0.384 -0.731 1.014
C9 1.594 -1.286 0.901
C10 1.935 -2.381 -0.053
C11 3.345 -2.279 -0.569
O12 4.165 -1.465 -0.240
O13 3.602 -3.246 -1.474
H14 -2.959 4.275 -2.110
H15 -0.705 0.727 -1.867
H16 -0.139 1.583 -0.450
H17 -2.770 0.053 -0.671
H18 -2.964 0.257 1.775
H19 -1.202 2.710 1.226
H20 -2.206 2.342 2.729
H21 0.203 0.056 1.737
H22 2.388 -0.928 1.543
H23 1.253 -2.390 -0.904
H24 1.838 -3.367 0.413
H25 4.518 -3.120 -1.750

SMILES: C#CC[C@H](C=C)S/C=C\CC(=O)O